# Reaction thermochemistry, computed (gas phase, 298.15 K, ±0.7 kcal/mol)

{"reaction": "CC(=O)NCNC(=O)NCS + ClCl (chlorine) ⇌ O=C(CCl)NCNC(=O)NCS + Cl (hydrogen chloride)", "type": "chlorination of a saturated carbon", "delta_h_kcal_per_mol": -24.2, "delta_g_kcal_per_mol": -23.0}
{"reaction": "CC(=O)NCNC(=O)NCS + O (water) ⇌ CC(=O)NCNC(=O)O + NCS", "type": "hydrolysis of the C(=O)-N bond", "delta_h_kcal_per_mol": 4.0, "delta_g_kcal_per_mol": 2.0}
{"reaction": "CC(=O)NCNC(=O)NCS + O (water) ⇌ CC(=O)O (acetic acid) + NCNC(=O)NCS", "type": "hydrolysis of the C(=O)-N bond", "delta_h_kcal_per_mol": 7.1, "delta_g_kcal_per_mol": 5.3}
{"reaction": "CC(=O)NCNC(=O)NCS + C (methane) ⇌ CC (ethane) + O=CNCNC(=O)NCS", "type": "exchange of groups with methane", "delta_h_kcal_per_mol": 9.4, "delta_g_kcal_per_mol": 8.8}